Computed bonds broken and formed (isolated molecules, 298.15 K, bond dissociation enthalpies in kJ/mol, ±2 kJ/mol)

C=CC(CF)CC(C=C)COC + C (methane) → CCF + C=CCCC(C=C)COC
Broken: C-C in C=CC(CF)CC(C=C)COC 320.7, C-H in C (methane) 438.0
Formed: C-C in CCF 388.2, C-H in C=CCCC(C=C)COC 354.1
ΔH = 758.7 - 742.3 = 16.4 kJ/mol

C=CC(CF)CC(C=C)[N+](=O)[O-] + C (methane) → C=CC(C)CC(C=C)CF + O=[NH+][O-]
Broken: C-N in C=CC(CF)CC(C=C)[N+](=O)[O-] 204.3, C-H in C (methane) 438.0
Formed: C-C in C=CC(C)CC(C=C)CF 311.1, N-H in O=[NH+][O-] 294.5
ΔH = 642.3 - 605.6 = 36.7 kJ/mol